# Proton affinities, calculated (gas phase, 298.15 K, from a machine-learned potential, ±1.9 kJ/mol)

## O=C(O)C(NS)B(O)O

ion formed: atom; proton affinity (kJ/mol)
O=C(O)C([NH2+]S)B(O)O: N; 884
OB(O)C(NS)C(O)=[OH+]: O; 840
O=C(O)C(N[SH2+])B(O)O: S; 804

## BrC1C=COC1

BrC1C=C[OH+]C1: O; 749

## C#CC1C=COC1

C#CC1C=C[OH+]C1: O; 771

## C#CCC1C=COC1

C#CCC1C=C[OH+]C1: O; 809

## C1=CC(C2CO2)CO1

C1=CC(C2C[OH+]2)CO1: O; 823
C1=CC(C2CO2)C[OH+]1: O; 807

## C1=COCC1

C1=C[OH+]CC1: O; 782

## C=CC1C=COC1

C=CC1C=C[OH+]C1: O; 785

## CC(=O)CC1C=COC1

CC(=[OH+])CC1C=COC1: O; 869